Calculated bond dissociation enthalpies of NC(=O)C=CC1CC1N (gas phase, 298.15 K, ±2 kJ/mol)

{"bond": "C-N", "radicals_formed": "amino radical, [NH2] + NC1CC1C=C[C]=O", "bond_dissociation_enthalpy_kj_per_mol": 408.6}
{"bond": "C-C", "radicals_formed": "N[C]=O + [CH]=CC1CC1N", "bond_dissociation_enthalpy_kj_per_mol": 427.0}
{"bond": "C-C", "radicals_formed": "[CH]=CC(N)=O + NC1[CH]C1", "bond_dissociation_enthalpy_kj_per_mol": 473.6}
{"bond": "C-N", "radicals_formed": "NC(=O)C=CC1[CH]C1 + amino radical, [NH2]", "bond_dissociation_enthalpy_kj_per_mol": 400.5}
{"bond": "N-H", "radicals_formed": "[NH]C(=O)C=CC1CC1N + hydrogen atom, [H]", "bond_dissociation_enthalpy_kj_per_mol": 466.3}
{"bond": "C-H", "radicals_formed": "NC(=O)[C]=CC1CC1N + hydrogen atom, [H]", "bond_dissociation_enthalpy_kj_per_mol": 464.3}
{"bond": "C-H", "radicals_formed": "NC(=O)C=[C]C1CC1N + hydrogen atom, [H]", "bond_dissociation_enthalpy_kj_per_mol": 452.9}
{"bond": "C-H", "radicals_formed": "NC(=O)C=C[C]1CC1N + hydrogen atom, [H]", "bond_dissociation_enthalpy_kj_per_mol": 404.7}
{"bond": "C-H", "radicals_formed": "NC(=O)C=CC1[CH]C1N + hydrogen atom, [H]", "bond_dissociation_enthalpy_kj_per_mol": 459.1}
{"bond": "C-H", "radicals_formed": "N[C]1CC1C=CC(N)=O + hydrogen atom, [H]", "bond_dissociation_enthalpy_kj_per_mol": 414.3}
{"bond": "N-H", "radicals_formed": "[NH]C1CC1C=CC(N)=O + hydrogen atom, [H]", "bond_dissociation_enthalpy_kj_per_mol": 399.7}